Bond strengths of CS(=O)(=O)CC(=O)Br (calculated, gas phase, 298.15 K, some bonds left out, ±0.5 kcal/mol)

{"bond": "C-H", "radicals_formed": "[CH2]S(=O)(=O)CC(=O)Br + [H] (hydrogen atom)", "bond_dissociation_enthalpy_kcal_per_mol": 105.3}
{"bond": "C-H", "radicals_formed": "CS(=O)(=O)[CH]C(=O)Br + [H] (hydrogen atom)", "bond_dissociation_enthalpy_kcal_per_mol": 97.9}
{"bond": "C-S", "radicals_formed": "[CH3] (methyl radical) + O=C(Br)C[S](=O)=O", "bond_dissociation_enthalpy_kcal_per_mol": 73.3}
{"bond": "C-Br", "radicals_formed": "CS(=O)(=O)C[C]=O + [Br] (bromine atom)", "bond_dissociation_enthalpy_kcal_per_mol": 67.7}
{"bond": "C-S", "radicals_formed": "C[S](=O)=O + [CH2]C(=O)Br", "bond_dissociation_enthalpy_kcal_per_mol": 61.5}